# Effects of one substituent, computed (gas phase, 298.15 K, from a machine-learned potential, ±0.6 kcal/mol)

## Addition of methanol to the carbonyl group with CO

| substituent | molecule | product | reaction enthalpy (kcal/mol) |
| --- | --- | --- | --- |
| nitro | CC(C)CC(=O)C[N+](=O)[O-] | COC(O)(CC(C)C)C[N+](=O)[O-] | -11.0 |
| methylsulfonyl | CC(C)CC(=O)CS(C)(=O)=O | COC(O)(CC(C)C)CS(C)(=O)=O | -10.0 |
| mercapto | CC(C)CC(=O)CS | COC(O)(CS)CC(C)C | -9.7 |
| carbamoyl | CC(C)CC(=O)CC(N)=O | COC(O)(CC(N)=O)CC(C)C | -9.5 |
| dimethylamino | CC(C)CC(=O)CN(C)C | COC(O)(CC(C)C)CN(C)C | -9.5 |
| carboxy | CC(C)CC(=O)CC(=O)O | COC(O)(CC(=O)O)CC(C)C | -9.3 |
| chloro | CC(C)CC(=O)CCl | COC(O)(CCl)CC(C)C | -9.1 |
| bromo | CC(C)CC(=O)CBr | COC(O)(CBr)CC(C)C | -8.8 |
| cyano | CC(C)CC(=O)CC#N | COC(O)(CC#N)CC(C)C | -8.6 |
| ethynyl | C#CCC(=O)CC(C)C | C#CCC(O)(CC(C)C)OC | -8.6 |
| methoxycarbonyl | COC(=O)CC(=O)CC(C)C | COC(=O)CC(O)(CC(C)C)OC | -8.4 |
| methoxy | COCC(=O)CC(C)C | COCC(O)(CC(C)C)OC | -8.1 |
| acetoxy | CC(=O)OCC(=O)CC(C)C | COC(O)(COC(C)=O)CC(C)C | -8.0 |
| fluoro | CC(C)CC(=O)CF | COC(O)(CF)CC(C)C | -7.9 |
| cyclopropyl | CC(C)CC(=O)CC1CC1 | COC(O)(CC(C)C)CC1CC1 | -7.7 |
| vinyl | C=CCC(=O)CC(C)C | C=CCC(O)(CC(C)C)OC | -7.7 |
| trifluoromethyl | CC(C)CC(=O)CC(F)(F)F | COC(O)(CC(C)C)CC(F)(F)F | -7.5 |
| phenyl | CC(C)CC(=O)Cc1ccccc1 | COC(O)(Cc1ccccc1)CC(C)C | -7.3 |
| 4-(trifluoromethyl)phenyl | CC(C)CC(=O)Cc1ccc(C(F)(F)F)cc1 | COC(O)(Cc1ccc(C(F)(F)F)cc1)CC(C)C | -7.1 |
| acetamido | CC(=O)NCC(=O)CC(C)C | COC(O)(CNC(C)=O)CC(C)C | -6.8 |
| H | CC(=O)CC(C)C | COC(C)(O)CC(C)C | -6.7 |
| methylthio | CSCC(=O)CC(C)C | COC(O)(CSC)CC(C)C | -6.7 |
| amino | CC(C)CC(=O)CN | COC(O)(CN)CC(C)C | -6.6 |
| ethyl | CCCC(=O)CC(C)C | CCCC(O)(CC(C)C)OC | -6.3 |
| aminomethyl | CC(C)CC(=O)CCN | COC(O)(CCN)CC(C)C | -6.0 |
| methyl | CCC(=O)CC(C)C | CCC(O)(CC(C)C)OC | -5.7 |
| hydroxymethyl | CC(C)CC(=O)CCO | COC(O)(CCO)CC(C)C | -5.6 |
| benzyl | CC(C)CC(=O)CCc1ccccc1 | COC(O)(CCc1ccccc1)CC(C)C | -5.5 |
| hydroxy | CC(C)CC(=O)CO | COC(O)(CO)CC(C)C | -4.9 |
| isopropyl | CC(C)CC(=O)CC(C)C | COC(O)(CC(C)C)CC(C)C | -4.8 |
| tert-butyl | CC(C)CC(=O)CC(C)(C)C | COC(O)(CC(C)C)CC(C)(C)C | -3.0 |

## Bond dissociation enthalpy

| substituent | molecule | product | bond dissociation enthalpy (kcal/mol) |
| --- | --- | --- | --- |
| hydroxymethyl | CC(C)CNC(=O)c1cccc(CO)c1 | [CH2]C(C)C + [NH]C(=O)c1cccc(CO)c1 | 95.0 |
| cyclopropyl | CC(C)CNC(=O)c1cccc(C2CC2)c1 | [CH2]C(C)C + [NH]C(=O)c1cccc(C2CC2)c1 | 95.2 |
| dimethylamino | CC(C)CNC(=O)c1cccc(N(C)C)c1 | [CH2]C(C)C + CN(C)c1cccc(C([NH])=O)c1 | 95.2 |
| ethyl | CCc1cccc(C(=O)NCC(C)C)c1 | CCc1cccc(C([NH])=O)c1 + [CH2]C(C)C | 95.2 |
| methyl | Cc1cccc(C(=O)NCC(C)C)c1 | Cc1cccc(C([NH])=O)c1 + [CH2]C(C)C | 95.2 |
| tert-butyl | CC(C)CNC(=O)c1cccc(C(C)(C)C)c1 | [CH2]C(C)C + CC(C)(C)c1cccc(C([NH])=O)c1 | 95.2 |
| H | CC(C)CNC(=O)c1ccccc1 | [CH2]C(C)C + [NH]C(=O)c1ccccc1 | 95.3 |
| methylthio | CSc1cccc(C(=O)NCC(C)C)c1 | CSc1cccc(C([NH])=O)c1 + [CH2]C(C)C | 95.3 |
| isopropyl | CC(C)CNC(=O)c1cccc(C(C)C)c1 | [CH2]C(C)C + CC(C)c1cccc(C([NH])=O)c1 | 95.3 |
| vinyl | C=Cc1cccc(C(=O)NCC(C)C)c1 | C=Cc1cccc(C([NH])=O)c1 + [CH2]C(C)C | 95.3 |
| aminomethyl | CC(C)CNC(=O)c1cccc(CN)c1 | [CH2]C(C)C + [NH]C(=O)c1cccc(CN)c1 | 95.4 |
| amino | CC(C)CNC(=O)c1cccc(N)c1 | [CH2]C(C)C + [NH]C(=O)c1cccc(N)c1 | 95.4 |
| methoxy | COc1cccc(C(=O)NCC(C)C)c1 | COc1cccc(C([NH])=O)c1 + [CH2]C(C)C | 95.4 |
| mercapto | CC(C)CNC(=O)c1cccc(S)c1 | [CH2]C(C)C + [NH]C(=O)c1cccc(S)c1 | 95.6 |
| hydroxy | CC(C)CNC(=O)c1cccc(O)c1 | [CH2]C(C)C + [NH]C(=O)c1cccc(O)c1 | 95.6 |
| fluoro | CC(C)CNC(=O)c1cccc(F)c1 | [CH2]C(C)C + [NH]C(=O)c1cccc(F)c1 | 95.6 |
| ethynyl | C#Cc1cccc(C(=O)NCC(C)C)c1 | C#Cc1cccc(C([NH])=O)c1 + [CH2]C(C)C | 95.7 |
| chloro | CC(C)CNC(=O)c1cccc(Cl)c1 | [CH2]C(C)C + [NH]C(=O)c1cccc(Cl)c1 | 95.7 |
| bromo | CC(C)CNC(=O)c1cccc(Br)c1 | [CH2]C(C)C + [NH]C(=O)c1cccc(Br)c1 | 95.8 |
| acetyl | CC(=O)c1cccc(C(=O)NCC(C)C)c1 | CC(=O)c1cccc(C([NH])=O)c1 + [CH2]C(C)C | 95.9 |
| acetoxy | CC(=O)Oc1cccc(C(=O)NCC(C)C)c1 | CC(=O)Oc1cccc(C([NH])=O)c1 + [CH2]C(C)C | 95.9 |
| acetamido | CC(=O)Nc1cccc(C(=O)NCC(C)C)c1 | CC(=O)Nc1cccc(C([NH])=O)c1 + [CH2]C(C)C | 95.9 |
| carbamoyl | CC(C)CNC(=O)c1cccc(C(N)=O)c1 | [CH2]C(C)C + [NH]C(=O)c1cccc(C(N)=O)c1 | 96.0 |
| trifluoromethyl | CC(C)CNC(=O)c1cccc(C(F)(F)F)c1 | [CH2]C(C)C + [NH]C(=O)c1cccc(C(F)(F)F)c1 | 96.0 |
| methoxycarbonyl | COC(=O)c1cccc(C(=O)NCC(C)C)c1 | COC(=O)c1cccc(C([NH])=O)c1 + [CH2]C(C)C | 96.1 |
| cyano | CC(C)CNC(=O)c1cccc(C#N)c1 | [CH2]C(C)C + N#Cc1cccc(C([NH])=O)c1 | 96.1 |
| formyl | CC(C)CNC(=O)c1cccc(C=O)c1 | [CH2]C(C)C + [NH]C(=O)c1cccc(C=O)c1 | 96.1 |
| carboxy | CC(C)CNC(=O)c1cccc(C(=O)O)c1 | [CH2]C(C)C + [NH]C(=O)c1cccc(C(=O)O)c1 | 96.2 |
| methylsulfonyl | CC(C)CNC(=O)c1cccc(S(C)(=O)=O)c1 | [CH2]C(C)C + CS(=O)(=O)c1cccc(C([NH])=O)c1 | 96.4 |
| nitro | CC(C)CNC(=O)c1cccc([N+](=O)[O-])c1 | [CH2]C(C)C + [NH]C(=O)c1cccc([N+](=O)[O-])c1 | 96.5 |

## Proton affinity

| substituent | molecule | product | proton affinity (kcal/mol) |
| --- | --- | --- | --- |
| nitro | NC(=O)c1nccc([N+](=O)[O-])n1 | NC(=O)c1nc([N+](=O)[O-])cc[nH+]1 | 207.6 |
| cyano | N#Cc1ccnc(C(N)=O)n1 | N#Cc1cc[nH+]c(C(N)=O)n1 | 209.6 |
| methylsulfonyl | CS(=O)(=O)c1ccnc(C(N)=O)n1 | CS(=O)(=O)c1cc[nH+]c(C(N)=O)n1 | 211.6 |
| trifluoromethyl | NC(=O)c1nccc(C(F)(F)F)n1 | NC(=O)c1nc(C(F)(F)F)cc[nH+]1 | 211.8 |
| carboxy | NC(=O)c1nccc(C(=O)O)n1 | NC(=O)c1nc(C(=O)O)cc[nH+]1 | 212.8 |
| formyl | NC(=O)c1nccc(C=O)n1 | NC(=O)c1nc(C=O)cc[nH+]1 | 214.5 |
| carbamoyl | NC(=O)c1ccnc(C(N)=O)n1 | NC(=O)c1cc[nH+]c(C(N)=O)n1 | 214.7 |
| fluoro | NC(=O)c1nccc(F)n1 | NC(=O)c1nc(F)cc[nH+]1 | 215.6 |
| acetyl | CC(=O)c1ccnc(C(N)=O)n1 | CC(=O)c1cc[nH+]c(C(N)=O)n1 | 216.5 |
| chloro | NC(=O)c1nccc(Cl)n1 | NC(=O)c1nc(Cl)cc[nH+]1 | 217.2 |
| bromo | NC(=O)c1nccc(Br)n1 | NC(=O)c1nc(Br)cc[nH+]1 | 217.7 |
| methoxycarbonyl | COC(=O)c1ccnc(C(N)=O)n1 | COC(=O)c1cc[nH+]c(C(N)=O)n1 | 219.0 |
| H | NC(=O)c1ncccn1 | NC(=O)c1nccc[nH+]1 | 219.9 |
| ethynyl | C#Cc1ccnc(C(N)=O)n1 | C#Cc1cc[nH+]c(C(N)=O)n1 | 221.2 |
| hydroxy | NC(=O)c1nccc(O)n1 | NC(=O)c1nc(O)cc[nH+]1 | 221.9 |
| mercapto | NC(=O)c1nccc(S)n1 | NC(=O)c1nc(S)cc[nH+]1 | 222.7 |
| hydroxymethyl | NC(=O)c1nccc(CO)n1 | NC(=O)c1nc(CO)cc[nH+]1 | 223.0 |
| acetoxy | CC(=O)Oc1ccnc(C(N)=O)n1 | CC(=O)Oc1cc[nH+]c(C(N)=O)n1 | 223.8 |
| vinyl | C=Cc1ccnc(C(N)=O)n1 | C=Cc1cc[nH+]c(C(N)=O)n1 | 224.6 |
| ethyl | CCc1ccnc(C(N)=O)n1 | CCc1cc[nH+]c(C(N)=O)n1 | 224.8 |
| isopropyl | CC(C)c1ccnc(C(N)=O)n1 | CC(C)c1cc[nH+]c(C(N)=O)n1 | 225.2 |
| methoxy | COc1ccnc(C(N)=O)n1 | COc1cc[nH+]c(C(N)=O)n1 | 225.6 |
| tert-butyl | CC(C)(C)c1ccnc(C(N)=O)n1 | CC(C)(C)c1cc[nH+]c(C(N)=O)n1 | 225.8 |
| methylthio | CSc1ccnc(C(N)=O)n1 | CSc1cc[nH+]c(C(N)=O)n1 | 225.9 |
| aminomethyl | NCc1ccnc(C(N)=O)n1 | NCc1cc[nH+]c(C(N)=O)n1 | 226.5 |
| benzyl | NC(=O)c1nccc(Cc2ccccc2)n1 | NC(=O)c1nc(Cc2ccccc2)cc[nH+]1 | 226.7 |
| cyclopropyl | NC(=O)c1nccc(C2CC2)n1 | NC(=O)c1nc(C2CC2)cc[nH+]1 | 226.9 |
| acetamido | CC(=O)Nc1ccnc(C(N)=O)n1 | CC(=O)Nc1cc[nH+]c(C(N)=O)n1 | 227.0 |
| phenyl | NC(=O)c1nccc(-c2ccccc2)n1 | NC(=O)c1nc(-c2ccccc2)cc[nH+]1 | 227.2 |
| amino | NC(=O)c1nccc(N)n1 | NC(=O)c1nc(N)cc[nH+]1 | 231.8 |
| dimethylamino | CN(C)c1ccnc(C(N)=O)n1 | CN(C)c1cc[nH+]c(C(N)=O)n1 | 236.8 |